# Geometry and vibrations, computed (gas phase, Å, at the energy minimum)

## C=CCC(Cc1cccs1)(OC)OC, C11H16O2S

30
C=CCC(Cc1cccs1)(OC)OC C11H16O2S
C -2.66 0.58 1.41
C -2.24 -0.30 0.50
C -1.33 0.04 -0.64
C -0.04 -0.78 -0.62
C 0.77 -0.58 0.67
C 1.07 0.85 0.99
C 0.73 1.51 2.14
C 1.19 2.86 2.17
C 1.87 3.20 1.04
S 1.95 1.89 -0.06
O 0.86 -0.41 -1.64
C 0.33 -0.41 -2.96
O -0.45 -2.12 -0.77
C 0.58 -3.09 -0.76
H -2.33 1.61 1.39
H -3.33 0.28 2.20
H -2.58 -1.33 0.55
H -1.07 1.10 -0.61
H -1.83 -0.17 -1.58
H 1.70 -1.14 0.57
H 0.20 -1.00 1.50
H 0.17 1.05 2.94
H 1.01 3.54 2.99
H 2.32 4.14 0.78
H -0.26 -1.32 -3.14
H -0.29 0.47 -3.14
H 1.18 -0.39 -3.63
H 0.14 -4.01 -1.14
H 0.94 -3.27 0.26
H 1.41 -2.79 -1.39

Harmonic vibrations (cm^-1): 38, 59, 77, 86, 102, 109, 142, 168, 194, 204, 236, 260, 286, 319, 335, 386, 407, 443, 489, 538, 577, 598, 641, 668, 708, 711, 767, 786, 839, 861, 871, 911, 920, 938, 958, 1009, 1029, 1058, 1071, 1097, 1101, 1143, 1167, 1182, 1185, 1188, 1201, 1218, 1227, 1247, 1288, 1314, 1326, 1349, 1372, 1401, 1457, 1467, 1471, 1477, 1478, 1484, 1507, 1511, 1520, 1525, 1578, 1693, 3027, 3028, 3051, 3057, 3098, 3099, 3107, 3112, 3141, 3141, 3142, 3169, 3206, 3222, 3234, 3251
Zero-point energy: 157.3 kcal/mol
Entropy at 298.15 K (vibrations below 60 cm^-1 counted as 60): 515.4 J/(mol K)
Rotational constants (GHz): 0.878, 0.484, 0.389

## C=CCC(OC)(OC)C(=C)C, C9H16O2

27
C=CCC(OC)(OC)C(=C)C C9H16O2
C 1.80 -2.11 -1.79
C 1.06 -1.84 -0.71
C 1.26 -0.64 0.16
C -0.04 0.13 0.39
O 0.34 1.22 1.21
C -0.72 2.09 1.55
O -1.02 -0.66 1.02
C -0.63 -1.22 2.27
C -0.64 0.63 -0.92
C -1.85 0.27 -1.32
C 0.24 1.54 -1.72
H 1.62 -2.99 -2.39
H 2.60 -1.45 -2.10
H 0.26 -2.51 -0.44
H 1.99 0.04 -0.28
H 1.65 -0.93 1.13
H -1.13 2.58 0.67
H -0.30 2.84 2.21
H -1.52 1.56 2.07
H -0.12 -0.49 2.89
H 0.01 -2.09 2.13
H -1.55 -1.54 2.75
H -2.24 0.64 -2.26
H -2.47 -0.40 -0.74
H 1.10 1.00 -2.13
H -0.31 1.96 -2.55
H 0.63 2.35 -1.11

Harmonic vibrations (cm^-1): 63, 72, 84, 105, 127, 151, 176, 179, 187, 244, 268, 314, 337, 384, 401, 417, 470, 505, 560, 586, 668, 732, 772, 876, 935, 941, 946, 954, 984, 1019, 1026, 1056, 1074, 1104, 1124, 1168, 1182, 1189, 1193, 1225, 1242, 1257, 1313, 1330, 1356, 1412, 1443, 1460, 1469, 1477, 1482, 1492, 1496, 1505, 1512, 1520, 1529, 1695, 1704, 3024, 3028, 3035, 3059, 3095, 3095, 3099, 3114, 3130, 3139, 3140, 3145, 3153, 3158, 3234, 3257
Zero-point energy: 147.8 kcal/mol
Entropy at 298.15 K (vibrations below 60 cm^-1 counted as 60): 473.6 J/(mol K)
Rotational constants (GHz): 1.321, 0.984, 0.774

## C=CCC(OC)(OC)C(=O)O, C7H12O4

23
C=CCC(OC)(OC)C(=O)O C7H12O4
C 0.02 0.28 -3.17
C -0.65 -0.08 -2.08
C -0.73 0.78 -0.85
C 0.11 0.23 0.30
O -0.15 -1.13 0.59
C -1.49 -1.41 0.98
O -0.13 1.05 1.39
C 0.72 0.83 2.51
C 1.61 0.28 -0.11
O 2.14 1.31 -0.41
O 2.26 -0.89 -0.09
H 0.54 1.23 -3.23
H 0.08 -0.38 -4.03
H -1.13 -1.05 -2.04
H -0.36 1.78 -1.06
H -1.76 0.87 -0.49
H -1.48 -2.43 1.36
H -2.16 -1.35 0.12
H -1.82 -0.73 1.75
H 0.36 1.48 3.30
H 0.67 -0.21 2.84
H 1.75 1.09 2.27
H 1.61 -1.56 0.16

Harmonic vibrations (cm^-1): 58, 64, 81, 102, 116, 161, 170, 189, 243, 250, 284, 354, 391, 420, 440, 508, 531, 645, 662, 692, 764, 796, 875, 953, 955, 996, 1014, 1049, 1108, 1124, 1169, 1185, 1188, 1195, 1215, 1236, 1255, 1314, 1326, 1342, 1414, 1458, 1473, 1481, 1488, 1507, 1509, 1517, 1525, 1695, 1851, 3031, 3040, 3064, 3103, 3116, 3126, 3146, 3157, 3158, 3159, 3242, 3696
Zero-point energy: 119.2 kcal/mol
Entropy at 298.15 K (vibrations below 60 cm^-1 counted as 60): 462.1 J/(mol K)
Rotational constants (GHz): 1.363, 1.030, 0.812

## C=CCC(OC)(OC)C(=O)OC, C8H14O4

26
C=CCC(OC)(OC)C(=O)OC C8H14O4
C -2.70 -0.05 0.38
C -1.92 0.56 1.28
C -0.47 0.92 1.14
C 0.24 0.42 -0.11
O -0.33 0.83 -1.31
C -0.55 2.23 -1.41
O 1.56 0.89 0.03
C 2.45 0.45 -0.99
C 0.24 -1.12 -0.17
O -0.16 -1.78 -1.09
O 0.78 -1.63 0.95
C 0.82 -3.06 0.98
H -2.33 -0.34 -0.59
H -3.73 -0.26 0.61
H -2.36 0.84 2.23
H 0.08 0.53 2.00
H -0.35 2.00 1.18
H -0.79 2.41 -2.46
H -1.40 2.53 -0.80
H 0.33 2.79 -1.13
H 2.07 0.72 -1.98
H 3.39 0.95 -0.81
H 2.60 -0.63 -0.95
H 1.31 -3.31 1.91
H 1.38 -3.44 0.13
H -0.19 -3.46 0.95

Harmonic vibrations (cm^-1): 44, 80, 91, 107, 126, 139, 143, 156, 182, 190, 220, 269, 292, 322, 354, 371, 385, 475, 495, 559, 630, 690, 789, 821, 896, 939, 961, 1000, 1017, 1033, 1078, 1083, 1131, 1147, 1179, 1185, 1186, 1192, 1217, 1228, 1244, 1271, 1339, 1348, 1390, 1465, 1469, 1474, 1479, 1485, 1496, 1505, 1508, 1508, 1516, 1523, 1692, 1814, 3024, 3027, 3053, 3066, 3098, 3100, 3102, 3144, 3148, 3149, 3156, 3158, 3182, 3248
Zero-point energy: 136.6 kcal/mol
Entropy at 298.15 K (vibrations below 60 cm^-1 counted as 60): 489.3 J/(mol K)
Rotational constants (GHz): 1.120, 0.916, 0.667